**Calculated tautomers (isolated molecules, 298.15 K, from a machine-learned potential, ±0.7 kcal/mol)**

{"tautomer_a": "C=COC(C=Cc1ccc(OC)cc1)=[N+]([O-])O", "tautomer_b": "C=COC(C=Cc1ccc(OC)cc1)[N+](=O)[O-]", "delta_h_a_to_b_kcal_per_mol": -9.2, "delta_g_a_to_b_kcal_per_mol": -9.1, "b_at_equilibrium": ">99"}